Relaxed molecules: calculated positions (Å); atoms in the order of the SMILES, hydrogens last

atom x y z
N1 -0.73 1.75 0.75
C2 -0.01 0.50 0.68
O3 0.68 0.32 1.91
C4 0.99 0.61 -0.48
C5 1.71 -0.68 -0.83
O6 2.39 -1.16 0.33
C7 -1.02 -0.63 0.50
C8 -1.83 -0.59 -0.80
O9 -2.66 0.55 -0.89
H10 -1.29 1.75 1.60
H11 -0.07 2.51 0.85
H12 1.36 -0.35 1.76
H13 1.73 1.36 -0.20
H14 0.47 0.96 -1.37
H15 1.00 -1.43 -1.18
H16 2.43 -0.48 -1.63
H17 2.82 -1.99 0.13
H18 -1.70 -0.60 1.35
H19 -0.49 -1.59 0.56
H20 -1.15 -0.64 -1.66
H21 -2.48 -1.46 -0.85
H22 -2.15 1.29 -0.54

Bonds of each atom but hydrogen, with their lengths:
N1: C2 1.44, H10 1.02, H11 1.01
C2: N1 1.44, O3 1.42, C4 1.54, C7 1.53
O3: C2 1.42, H12 0.97
C4: C2 1.54, C5 1.52, H13 1.09, H14 1.09
C5: C4 1.52, O6 1.43, H15 1.09, H16 1.09
O6: C5 1.43, H17 0.96
C7: C2 1.53, C8 1.53, H18 1.09, H19 1.10
C8: C7 1.53, O9 1.41, H20 1.10, H21 1.09
O9: C8 1.41, H22 0.96

SMILES: NC(O)(CCO)CCO

atom x y z
C1 -0.64 2.82 1.62
S2 -0.23 1.28 2.46
C3 0.81 0.49 1.22
C4 0.08 0.05 -0.06
C5 -1.12 -0.82 0.30
C6 -2.34 -0.01 0.68
O7 -2.71 0.95 0.05
C8 1.06 -0.62 -1.03
C9 1.54 -1.99 -0.57
C10 0.47 -0.71 -2.44
H11 0.28 3.32 1.31
H12 -1.16 3.44 2.34
H13 -1.29 2.64 0.76
H14 1.63 1.17 0.97
H15 1.24 -0.37 1.73
H16 -0.31 0.94 -0.56
H17 -1.42 -1.42 -0.56
H18 -0.88 -1.52 1.11
H19 -2.92 -0.38 1.54
H20 1.94 0.04 -1.09
H21 2.00 -1.96 0.42
H22 2.28 -2.39 -1.26
H23 0.71 -2.70 -0.54
H24 -0.39 -1.39 -2.46
H25 1.21 -1.10 -3.14
H26 0.14 0.26 -2.79

Bonds of each atom but hydrogen, with their lengths:
C1: S2 1.80, H11 1.09, H12 1.08, H13 1.09
S2: C1 1.80, C3 1.80
C3: S2 1.80, C4 1.54, H14 1.09, H15 1.09
C4: C3 1.54, C5 1.53, C8 1.53, H16 1.09
C5: C4 1.53, C6 1.51, H17 1.09, H18 1.10
C6: C5 1.51, O7 1.21, H19 1.10
O7: C6 1.21
C8: C4 1.53, C9 1.52, C10 1.53, H20 1.10
C9: C8 1.52, H21 1.09, H22 1.09, H23 1.09
C10: C8 1.53, H24 1.10, H25 1.09, H26 1.08

Double bond: C6=O7

SMILES: CSC[C@H](CC=O)C(C)C

atom x y z
C1 -0.15 1.80 2.02
C2 -0.47 0.59 1.55
C3 -0.89 -0.54 2.43
C4 -0.39 0.30 0.08
O5 -1.58 -0.37 -0.30
C6 0.84 -0.53 -0.23
C7 1.31 -0.82 -1.45
C8 0.67 -0.38 -2.70
O9 -0.44 0.10 -2.81
O10 1.47 -0.58 -3.76
H11 -0.16 2.01 3.08
H12 0.14 2.60 1.35
H13 -0.27 -1.42 2.27
H14 -1.91 -0.84 2.19
H15 -0.84 -0.26 3.48
H16 -0.31 1.25 -0.47
H17 -1.58 -0.35 -1.27
H18 1.39 -0.91 0.62
H19 2.22 -1.40 -1.56
H20 0.97 -0.27 -4.53

Bonds of each atom but hydrogen, with their lengths:
C1: C2 1.34, H11 1.08, H12 1.08
C2: C1 1.34, C3 1.49, C4 1.50
C3: C2 1.49, H13 1.09, H14 1.09, H15 1.09
C4: C2 1.50, O5 1.42, C6 1.52, H16 1.10
O5: C4 1.42, H17 0.97
C6: C4 1.52, C7 1.34, H18 1.08
C7: C6 1.34, C8 1.47, H19 1.08
C8: C7 1.47, O9 1.21, O10 1.34
O9: C8 1.21
O10: C8 1.34, H20 0.97

Double bonds: C1=C2, C6=C7, C8=O9

SMILES: C=C(C)[C@H](O)/C=C\C(=O)O

atom x y z
C1 -0.06 3.54 -1.00
C2 0.31 2.19 -0.47
O3 0.67 1.25 -1.12
O4 0.18 2.15 0.88
C5 0.37 0.86 1.43
C6 -0.82 -0.04 1.13
O7 -1.83 0.33 0.59
N8 -0.65 -1.33 1.66
C9 -0.35 -2.30 0.92
O10 -0.15 -2.15 -0.42
C11 0.23 -3.27 -1.10
F12 0.36 -2.95 -2.36
F13 1.39 -3.74 -0.64
F14 -0.67 -4.24 -0.98
H15 0.39 4.32 -0.39
H16 0.26 3.63 -2.03
H17 -1.14 3.65 -0.94
H18 0.45 0.99 2.50
H19 1.27 0.39 1.05
H20 -0.23 -3.30 1.31

Bonds of each atom but hydrogen, with their lengths:
C1: C2 1.50, H15 1.09, H16 1.08, H17 1.09
C2: C1 1.50, O3 1.20, O4 1.36
O3: C2 1.20
O4: C2 1.36, C5 1.42
C5: O4 1.42, C6 1.52, H18 1.08, H19 1.08
C6: C5 1.52, O7 1.20, N8 1.40
O7: C6 1.20
N8: C6 1.40, C9 1.26
C9: N8 1.26, O10 1.36, H20 1.08
O10: C9 1.36, C11 1.36
C11: O10 1.36, F12 1.31, F13 1.33, F14 1.33
F12: C11 1.31
F13: C11 1.33
F14: C11 1.33

Double bonds: C2=O3, C6=O7, N8=C9

SMILES: CC(=O)OCC(=O)/N=C\OC(F)(F)F

atom x y z
C1 -3.02 3.54 -0.94
O2 -2.24 2.61 -0.18
C3 -2.37 1.35 -0.58
O4 -3.08 0.96 -1.47
C5 -1.51 0.39 0.25
O6 -0.97 0.75 1.27
C7 -1.44 -1.02 -0.28
C8 -0.39 -1.83 0.44
C9 1.00 -1.28 0.17
O10 1.22 -0.47 -0.71
N11 1.97 -1.80 0.99
C12 3.35 -1.53 1.04
C13 3.91 -0.51 0.09
O14 4.01 -2.12 1.86
H15 -4.08 3.32 -0.83
H16 -2.75 3.49 -1.99
H17 -2.78 4.51 -0.52
H18 -1.24 -0.97 -1.35
H19 -2.43 -1.47 -0.17
H20 -0.41 -2.87 0.11
H21 -0.56 -1.82 1.52
H22 1.69 -2.46 1.69
H23 4.97 -0.42 0.30
H24 3.41 0.45 0.23
H25 3.73 -0.81 -0.93

Bonds of each atom but hydrogen, with their lengths:
C1: O2 1.43, H15 1.09, H16 1.09, H17 1.08
O2: C1 1.43, C3 1.33
C3: O2 1.33, O4 1.20, C5 1.53
O4: C3 1.20
C5: C3 1.53, O6 1.21, C7 1.51
O6: C5 1.21
C7: C5 1.51, C8 1.51, H18 1.09, H19 1.09
C8: C7 1.51, C9 1.52, H20 1.09, H21 1.09
C9: C8 1.52, O10 1.22, N11 1.37
O10: C9 1.22
N11: C9 1.37, C12 1.41, H22 1.00
C12: N11 1.41, C13 1.50, O14 1.21
C13: C12 1.50, H23 1.08, H24 1.09, H25 1.08
O14: C12 1.21

Double bonds: C3=O4, C5=O6, C9=O10, C12=O14

SMILES: COC(=O)C(=O)CCC(=O)NC(C)=O

atom x y z
C1 -1.39 -3.98 -1.82
C2 -1.83 -2.88 -1.59
C3 -2.36 -1.55 -1.28
C4 -1.84 -1.02 0.03
C5 -1.23 0.16 0.14
S6 -0.78 0.84 1.69
C7 0.85 1.56 1.26
C8 0.67 2.63 0.24
C9 1.19 2.63 -0.99
C10 1.86 0.49 0.91
N11 2.10 -0.37 2.06
H12 -1.00 -4.94 -2.03
H13 -3.45 -1.61 -1.25
H14 -2.10 -0.86 -2.09
H15 -2.00 -1.64 0.90
H16 -1.05 0.78 -0.73
H17 1.15 2.02 2.21
H18 0.03 3.46 0.54
H19 1.01 3.45 -1.67
H20 1.83 1.83 -1.34
H21 1.51 -0.05 0.02
H22 2.80 0.98 0.65
H23 1.24 -0.85 2.31
H24 2.78 -1.08 1.84

Bonds of each atom but hydrogen, with their lengths:
C1: C2 1.21, H12 1.06
C2: C1 1.21, C3 1.46
C3: C2 1.46, C4 1.51, H13 1.09, H14 1.10
C4: C3 1.51, C5 1.33, H15 1.08
C5: C4 1.33, S6 1.75, H16 1.08
S6: C5 1.75, C7 1.83
C7: S6 1.83, C8 1.49, C10 1.51, H17 1.10
C8: C7 1.49, C9 1.34, H18 1.09
C9: C8 1.34, H19 1.08, H20 1.08
C10: C7 1.51, N11 1.46, H21 1.10, H22 1.09
N11: C10 1.46, H23 1.02, H24 1.01

Double bonds: C4=C5, C8=C9
Triple bond: C1#C2

SMILES: C#CC/C=C/S[C@H](C=C)CN